# Calculated proton affinity by substituent (isolated molecules, 298.15 K, ±2 kJ/mol)

substituent: molecule, product, proton affinity (kJ/mol)
- nitro: CC(C)c1ccc([N+](=O)[O-])nn1, CC(C)c1ccc([N+](=O)[O-])[nH+]n1, 881.8
- methylsulfonyl: CC(C)c1ccc(S(C)(=O)=O)nn1, CC(C)c1ccc(S(C)(=O)=O)[nH+]n1, 906.8
- acetoxy: CC(=O)Oc1ccc(C(C)C)nn1, CC(=O)Oc1ccc(C(C)C)n[nH+]1, 953.3
- ethyl: CCc1ccc(C(C)C)nn1, CCc1ccc(C(C)C)n[nH+]1, 963.1
- benzyl: CC(C)c1ccc(Cc2ccccc2)nn1, CC(C)c1ccc(Cc2ccccc2)[nH+]n1, 978.5